Calculated reaction energies (gas phase, 298.15 K, ±2 kJ/mol):

| reaction | ΔH (kJ/mol) | ΔG (kJ/mol) |
| --- | --- | --- |
| C=CC(C)OC#N + hydrogen chloride (Cl) ⇌ CC(Cl)C(C)OC#N | -69 | -23 |
| C=CC(C)OC#N + chlorine (ClCl) ⇌ C=CC(CCl)OC#N + hydrogen chloride (Cl) | -104 | -103 |